Computed deprotonation enthalpy by substituent (gas phase, 298.15 K, machine-learned potential, ±0.5 kcal/mol)

substituent: molecule, product, deprotonation enthalpy (kcal/mol)
methylsulfonyl: CC(CC#N)S(C)(=O)=O, CC([CH-]C#N)S(C)(=O)=O, 351.4
carboxy: CC(CC#N)C(=O)O, CC([CH-]C#N)C(=O)O, 353.8
peroxycarboxy: CC(CC#N)C(=O)OO, CC([CH-]C#N)C(=O)OO, 360.0
cyano: CC(C#N)CC#N, CC(C#N)[CH-]C#N, 360.3
trifluoromethyl: CC(CC#N)C(F)(F)F, CC([CH-]C#N)C(F)(F)F, 363.6
acetyl: CC(=O)C(C)CC#N, CC(=O)C(C)[CH-]C#N, 365.9
amino: CC(N)CC#N, CC(N)[CH-]C#N, 371.0
benzyl: CC(CC#N)Cc1ccccc1, CC([CH-]C#N)Cc1ccccc1, 371.1
cyclopropyl: CC(CC#N)C1CC1, CC([CH-]C#N)C1CC1, 373.6
isopropyl: CC(C)C(C)CC#N, CC(C)C(C)[CH-]C#N, 373.8
methyl: CC(C)CC#N, CC(C)[CH-]C#N, 374.3
H: CCCC#N, CC[CH-]C#N, 375.8